# Calculated bond dissociation enthalpy by substituent (isolated molecules, 298.15 K, ±0.02 eV)

| substituent | molecule | product | bond dissociation enthalpy (eV) |
| --- | --- | --- | --- |
| 4-fluorophenyl | COC(CO)(OC)c1ccc(F)cc1 | C[O] + CO[C](CO)c1ccc(F)cc1 | 3.509 |
| dimethylphosphino | COC(CO)(OC)P(C)C | C[O] + CO[C](CO)P(C)C | 3.563 |
| methoxymethyl | COCC(CO)(OC)OC | COC[C](CO)OC + C[O] | 3.734 |
| H | COC(CO)OC | C[O] + CO[CH]CO | 3.835 |
| cyclopropyl | COC(CO)(OC)C1CC1 | C[O] + CO[C](CO)C1CC1 | 3.857 |
| methyl | COC(C)(CO)OC | C[O] + CO[C](C)CO | 3.901 |
| cyclobutyl | COC(CO)(OC)C1CCC1 | C[O] + CO[C](CO)C1CCC1 | 3.915 |